Conformers of Cc1cc(C(F)(F)[Si](C)(C)C)cnc1OC(F)(F)F, computed (isolated molecules, atoms numbered as in the SMILES, hydrogens last, ±0.1 kcal/mol):

conformer: shape, relative energy (kcal/mol)
1: C3-C4-C5-F6 35°; C4-C5-Si8-C9 -60°; N13-C14-O15-C16 -1°; C14-O15-C16-F17 -180°, 0.00
2: C3-C4-C5-F6 147°; C4-C5-Si8-C9 -64°; N13-C14-O15-C16 0°; C14-O15-C16-F17 62°, 0.02